Computed electron affinities of radicals (gas phase, 298.15 K, ±0.02 eV)

radical	anion	electron affinity (eV)
CSC1C[N]C2CCCC21N(C)C	CSC1C[N-]C2CCCC21N(C)C	1.099
CSC1NCCC1C[NH]	CSC1NCCC1C[NH-]	1.137
CSC1NCCC1[NH]	CSC1NCCC1[NH-]	1.193
CSC1C[N]COC1	CSC1C[N-]COC1	1.481
CSC1[N]C1P(C)CF	CSC1[N-]C1P(C)CF	1.858
CSC1Cc2c(Sc3cncc(B(O)O)n3)cc([O])cc21	CSC1Cc2c(Sc3cncc(B(O)O)n3)cc([O-])cc21	2.778
CSC1Cc2c(Sc3cncc(B([O])O)n3)cc(O)cc21	CSC1Cc2c(Sc3cncc(B([O-])O)n3)cc(O)cc21	3.577